# Enthalpies of homolysis of CC1CCC(B(O)O)C(N(C)C)C1 (computed, isolated molecules, 298.15 K, ±0.02 eV)

| bond | radicals formed | enthalpy of homolysis (eV) |
| --- | --- | --- |
| C-C | [CH3] + CN(C)C1C[CH]CCC1B(O)O | 3.874 |
| C-B | CC1CC[CH]C(N(C)C)C1 + O[B]O | 4.609 |
| B-O | CC1CCC([B]O)C(N(C)C)C1 + [OH] | 6.486 |
| C-N | CC1C[CH]C(B(O)O)CC1 + C[N]C | 3.625 |
| C-N | C[N]C1CC(C)CCC1B(O)O + [CH3] | 3.404 |
| C-H | [CH2]C1CCC(B(O)O)C(N(C)C)C1 + [H] | 4.424 |
| C-H | C[C]1CCC(B(O)O)C(N(C)C)C1 + [H] | 4.221 |
| C-H | CC1[CH]CC(B(O)O)C(N(C)C)C1 + [H] | 4.308 |
| C-H | CC1C[CH]C(B(O)O)C(N(C)C)C1 + [H] | 4.271 |
| C-H | CC1CC[C](B(O)O)C(N(C)C)C1 + [H] | 3.998 |
| O-H | CC1CCC(B([O])O)C(N(C)C)C1 + [H] | 4.975 |
| C-H | CC1CCC(B(O)O)[C](N(C)C)C1 + [H] | 4.163 |
| C-H | [CH2]N(C)C1CC(C)CCC1B(O)O + [H] | 4.062 |
| C-H | CC1[CH]C(N(C)C)C(B(O)O)CC1 + [H] | 4.302 |